Conformers, calculated (gas phase, atoms numbered as in the SMILES, hydrogens last, from a machine-learned potential, ±0.4 kJ/mol)

CCOc1oc(C(=O)O)cc1[C@H](C)CC:

| conformer | shape | relative energy (kJ/mol) |
| --- | --- | --- |
| 1 | C1-C2-O3-C4 -179°; C2-O3-C4-O5 1°; O5-C6-C7-O8 -180°; C6-C7-O9-H21 180°; C10-C11-C12-C13 59° | 0.00 |
| 2 | C1-C2-O3-C4 -180°; C2-O3-C4-O5 -2°; O5-C6-C7-O8 0°; C6-C7-O9-H21 180°; C10-C11-C12-C13 -115° | 0.47 |
| 3 | C1-C2-O3-C4 69°; C2-O3-C4-O5 26°; O5-C6-C7-O8 -1°; C6-C7-O9-H21 180°; C10-C11-C12-C13 -122° | 0.87 |
| 4 | C1-C2-O3-C4 -65°; C2-O3-C4-O5 -37°; O5-C6-C7-O8 -180°; C6-C7-O9-H21 -180°; C10-C11-C12-C13 -117° | 1.48 |
| 5 | C1-C2-O3-C4 -179°; C2-O3-C4-O5 -3°; O5-C6-C7-O8 1°; C6-C7-O9-H21 -180°; C10-C11-C12-C13 35° | 2.94 |

FC(F)(F)[C@H]1NCCCCO1:

| conformer | shape | relative energy (kJ/mol) |
| --- | --- | --- |
| 1 | F1-C2-C5-N6 60° | 0.00 |
| 2 | F1-C2-C5-N6 -65° | 3.46 |
| 3 | F1-C2-C5-N6 176° | 17.91 |
| 4 | F1-C2-C5-N6 -64° | 21.58 |